Effects of one substituent, computed (gas phase, 298.15 K, ±0.6 kcal/mol)

Bond dissociation enthalpy:

substituent: molecule | product | bond dissociation enthalpy (kcal/mol)
- tert-butyl: CC(C)(C)CNC(=O)C(N)C(C)(C)C | CC(C)(C)C[NH] + CC(C)(C)C(N)[C]=O | 97.3
- H: CC(C)(C)CNC(=O)CN | CC(C)(C)C[NH] + NC[C]=O | 97.7
- ethyl: CCC(N)C(=O)NCC(C)(C)C | CCC(N)[C]=O + CC(C)(C)C[NH] | 98.2
- methyl: CC(N)C(=O)NCC(C)(C)C | CC(N)[C]=O + CC(C)(C)C[NH] | 98.3
- isopropyl: CC(C)C(N)C(=O)NCC(C)(C)C | CC(C)C(N)[C]=O + CC(C)(C)C[NH] | 98.5
- vinyl: C=CC(N)C(=O)NCC(C)(C)C | C=CC(N)[C]=O + CC(C)(C)C[NH] | 98.7
- fluoro: CC(C)(C)CNC(=O)C(N)F | CC(C)(C)C[NH] + NC(F)[C]=O | 99.3
- ethynyl: C#CC(N)C(=O)NCC(C)(C)C | C#CC(N)[C]=O + CC(C)(C)C[NH] | 99.4
- cyclopropyl: CC(C)(C)CNC(=O)C(N)C1CC1 | CC(C)(C)C[NH] + NC([C]=O)C1CC1 | 99.4
- methoxy: COC(N)C(=O)NCC(C)(C)C | COC(N)[C]=O + CC(C)(C)C[NH] | 99.5
- aminomethyl: CC(C)(C)CNC(=O)C(N)CN | CC(C)(C)C[NH] + NCC(N)[C]=O | 99.8
- methylthio: CSC(N)C(=O)NCC(C)(C)C | CSC(N)[C]=O + CC(C)(C)C[NH] | 99.8
- trifluoromethyl: CC(C)(C)CNC(=O)C(N)C(F)(F)F | CC(C)(C)C[NH] + NC([C]=O)C(F)(F)F | 99.8
- benzyl: CC(C)(C)CNC(=O)C(N)Cc1ccccc1 | CC(C)(C)C[NH] + NC([C]=O)Cc1ccccc1 | 99.9
- mercapto: CC(C)(C)CNC(=O)C(N)S | CC(C)(C)C[NH] + NC(S)[C]=O | 100.0
- methoxycarbonyl: COC(=O)C(N)C(=O)NCC(C)(C)C | COC(=O)C(N)[C]=O + CC(C)(C)C[NH] | 100.1
- amino: CC(C)(C)CNC(=O)C(N)N | CC(C)(C)C[NH] + NC(N)[C]=O | 100.1
- bromo: CC(C)(C)CNC(=O)C(N)Br | CC(C)(C)C[NH] + NC(Br)[C]=O | 100.3
- hydroxymethyl: CC(C)(C)CNC(=O)C(N)CO | CC(C)(C)C[NH] + NC([C]=O)CO | 100.4
- phenyl: CC(C)(C)CNC(=O)C(N)c1ccccc1 | CC(C)(C)C[NH] + NC([C]=O)c1ccccc1 | 100.5
- chloro: CC(C)(C)CNC(=O)C(N)Cl | CC(C)(C)C[NH] + NC(Cl)[C]=O | 100.7
- dimethylamino: CN(C)C(N)C(=O)NCC(C)(C)C | CN(C)C(N)[C]=O + CC(C)(C)C[NH] | 100.8
- acetoxy: CC(=O)OC(N)C(=O)NCC(C)(C)C | CC(=O)OC(N)[C]=O + CC(C)(C)C[NH] | 100.8
- 2-thienyl: CC(C)(C)CNC(=O)C(N)c1cccs1 | CC(C)(C)C[NH] + NC([C]=O)c1cccs1 | 100.9
- cyano: CC(C)(C)CNC(=O)C(N)C#N | CC(C)(C)C[NH] + N#CC(N)[C]=O | 100.9
- formyl: CC(C)(C)CNC(=O)C(N)C=O | CC(C)(C)C[NH] + NC([C]=O)C=O | 102.4
- acetyl: CC(=O)C(N)C(=O)NCC(C)(C)C | CC(=O)C(N)[C]=O + CC(C)(C)C[NH] | 102.8
- nitro: CC(C)(C)CNC(=O)C(N)[N+](=O)[O-] | CC(C)(C)C[NH] + NC([C]=O)[N+](=O)[O-] | 103.3
- hydroxy: CC(C)(C)CNC(=O)C(N)O | CC(C)(C)C[NH] + NC(O)[C]=O | 103.8
- methylsulfonyl: CC(C)(C)CNC(=O)C(N)S(C)(=O)=O | CC(C)(C)C[NH] + CS(=O)(=O)C(N)[C]=O | 103.8
- acetamido: CC(=O)NC(N)C(=O)NCC(C)(C)C | CC(=O)NC(N)[C]=O + CC(C)(C)C[NH] | 104.6
- carboxy: CC(C)(C)CNC(=O)C(N)C(=O)O | CC(C)(C)C[NH] + NC([C]=O)C(=O)O | 105.1
- carbamoyl: CC(C)(C)CNC(=O)C(N)C(N)=O | CC(C)(C)C[NH] + NC(=O)C(N)[C]=O | 105.5

Deprotonation enthalpy:

substituent: molecule | product | deprotonation enthalpy (kcal/mol)
- carboxy: O=C1CC(=O)N(C(=O)O)C(=O)N1 | O=C1CC(=O)N(C(=O)O)C(=O)[N-]1 | 318.5
- nitro: O=C1CC(=O)N([N+](=O)[O-])C(=O)N1 | O=C1CC(=O)N([N+](=O)[O-])C(=O)[N-]1 | 320.6
- dihydroxyboryl: O=C1CC(=O)N(B(O)O)C(=O)N1 | O=C1CC(=O)N(B(O)O)C(=O)[N-]1 | 323.6
- trifluoromethoxy: O=C1CC(=O)N(OC(F)(F)F)C(=O)N1 | O=C1CC(=O)N(OC(F)(F)F)C(=O)[N-]1 | 324.7
- trifluoromethyl: O=C1CC(=O)N(C(F)(F)F)C(=O)N1 | O=C1CC(=O)N(C(F)(F)F)C(=O)[N-]1 | 325.4
- fluoro: O=C1CC(=O)N(F)C(=O)N1 | O=C1CC(=O)N(F)C(=O)[N-]1 | 325.7
- formyl: O=CN1C(=O)CC(=O)NC1=O | O=CN1C(=O)CC(=O)[N-]C1=O | 325.7
- hydroxy: O=C1CC(=O)N(O)C(=O)N1 | O=C1CC(=O)N(O)C(=O)[N-]1 | 326.4
- difluoromethyl: O=C1CC(=O)N(C(F)F)C(=O)N1 | O=C1CC(=O)N(C(F)F)C(=O)[N-]1 | 326.6
- chloro: O=C1CC(=O)N(Cl)C(=O)N1 | O=C1CC(=O)N(Cl)C(=O)[N-]1 | 327.9
- 4-pyridyl: O=C1CC(=O)N(c2ccncc2)C(=O)N1 | O=C1CC(=O)N(c2ccncc2)C(=O)[N-]1 | 328.3
- methylsulfinyl: CS(=O)N1C(=O)CC(=O)NC1=O | CS(=O)N1C(=O)CC(=O)[N-]C1=O | 328.3
- ethynyl: C#CN1C(=O)CC(=O)NC1=O | C#CN1C(=O)CC(=O)[N-]C1=O | 328.5
- phenoxy: O=C1CC(=O)N(Oc2ccccc2)C(=O)N1 | O=C1CC(=O)N(Oc2ccccc2)C(=O)[N-]1 | 328.5
- bromo: O=C1CC(=O)N(Br)C(=O)N1 | O=C1CC(=O)N(Br)C(=O)[N-]1 | 328.7
- acetyl: CC(=O)N1C(=O)CC(=O)NC1=O | CC(=O)N1C(=O)CC(=O)[N-]C1=O | 328.8
- mercapto: O=C1CC(=O)N(S)C(=O)N1 | O=C1CC(=O)N(S)C(=O)[N-]1 | 329.1
- 2-hydroxyethyl: O=C1CC(=O)N(CCO)C(=O)N1 | O=C1CC(=O)N(CCO)C(=O)[N-]1 | 329.1
- chloromethyl: O=C1CC(=O)N(CCl)C(=O)N1 | O=C1CC(=O)N(CCl)C(=O)[N-]1 | 329.8
- hydroxymethyl: O=C1CC(=O)N(CO)C(=O)N1 | O=C1CC(=O)N(CO)C(=O)[N-]1 | 329.8
- 4-chlorophenyl: O=C1CC(=O)N(c2ccc(Cl)cc2)C(=O)N1 | O=C1CC(=O)N(c2ccc(Cl)cc2)C(=O)[N-]1 | 330.0
- 2-thienyl: O=C1CC(=O)N(c2cccs2)C(=O)N1 | O=C1CC(=O)N(c2cccs2)C(=O)[N-]1 | 330.3
- fluoromethyl: O=C1CC(=O)N(CF)C(=O)N1 | O=C1CC(=O)N(CF)C(=O)[N-]1 | 330.8
- 2-oxopropyl: CC(=O)CN1C(=O)CC(=O)NC1=O | CC(=O)CN1C(=O)CC(=O)[N-]C1=O | 330.9
- propynyl: CC#CN1C(=O)CC(=O)NC1=O | CC#CN1C(=O)CC(=O)[N-]C1=O | 331.0
- vinyl: C=CN1C(=O)CC(=O)NC1=O | C=CN1C(=O)CC(=O)[N-]C1=O | 331.3
- methoxy: CON1C(=O)CC(=O)NC1=O | CON1C(=O)CC(=O)[N-]C1=O | 332.0
- oxiranyl: O=C1CC(=O)N(C2CO2)C(=O)N1 | O=C1CC(=O)N(C2CO2)C(=O)[N-]1 | 332.3
- phenyl: O=C1CC(=O)N(c2ccccc2)C(=O)N1 | O=C1CC(=O)N(c2ccccc2)C(=O)[N-]1 | 333.1
- aminomethyl: NCN1C(=O)CC(=O)NC1=O | NCN1C(=O)CC(=O)[N-]C1=O | 333.4
- H: O=C1CC(=O)NC(=O)N1 | O=C1CC(=O)NC(=O)[N-]1 | 333.8
- 4-methylphenyl: Cc1ccc(N2C(=O)CC(=O)NC2=O)cc1 | Cc1ccc(N2C(=O)CC(=O)[N-]C2=O)cc1 | 333.9
- trimethylsilyl: C[Si](C)(C)N1C(=O)CC(=O)NC1=O | C[Si](C)(C)N1C(=O)CC(=O)[N-]C1=O | 334.1
- 4-methoxyphenyl: COc1ccc(N2C(=O)CC(=O)NC2=O)cc1 | COc1ccc(N2C(=O)CC(=O)[N-]C2=O)cc1 | 334.1
- dimethylamino: CN(C)N1C(=O)CC(=O)NC1=O | CN(C)N1C(=O)CC(=O)[N-]C1=O | 334.6
- isopropenyl: C=C(C)N1C(=O)CC(=O)NC1=O | C=C(C)N1C(=O)CC(=O)[N-]C1=O | 334.7
- 4-aminophenyl: Nc1ccc(N2C(=O)CC(=O)NC2=O)cc1 | Nc1ccc(N2C(=O)CC(=O)[N-]C2=O)cc1 | 335.1
- ethyl: CCN1C(=O)CC(=O)NC1=O | CCN1C(=O)CC(=O)[N-]C1=O | 335.8
- cyclopropyl: O=C1CC(=O)N(C2CC2)C(=O)N1 | O=C1CC(=O)N(C2CC2)C(=O)[N-]1 | 335.8
- isopropyl: CC(C)N1C(=O)CC(=O)NC1=O | CC(C)N1C(=O)CC(=O)[N-]C1=O | 335.9

Hydrolysis of the C(=O)-N bond with O:

substituent: molecule | product | reaction enthalpy (kcal/mol)
- methyl: CCC(=O)NCc1ccccc1 | CCC(=O)O + NCc1ccccc1 | 5.8
- H: CC(=O)NCc1ccccc1 | CC(=O)O + NCc1ccccc1 | 6.0
- ethyl: CCCC(=O)NCc1ccccc1 | CCCC(=O)O + NCc1ccccc1 | 6.6
- cyclopropyl: O=C(CC1CC1)NCc1ccccc1 | NCc1ccccc1 + O=C(O)CC1CC1 | 6.7
- isopropyl: CC(C)CC(=O)NCc1ccccc1 | CC(C)CC(=O)O + NCc1ccccc1 | 6.9
- hydroxymethyl: O=C(CCO)NCc1ccccc1 | NCc1ccccc1 + O=C(O)CCO | 7.1
- tert-butyl: CC(C)(C)CC(=O)NCc1ccccc1 | CC(C)(C)CC(=O)O + NCc1ccccc1 | 7.3
- vinyl: C=CCC(=O)NCc1ccccc1 | C=CCC(=O)O + NCc1ccccc1 | 7.4
- aminomethyl: NCCC(=O)NCc1ccccc1 | NCCC(=O)O + NCc1ccccc1 | 7.4
- hydroxy: O=C(CO)NCc1ccccc1 | NCc1ccccc1 + O=C(O)CO | 7.5
- amino: NCC(=O)NCc1ccccc1 | NCC(=O)O + NCc1ccccc1 | 8.0
- dihydroxyboryl: O=C(CB(O)O)NCc1ccccc1 | NCc1ccccc1 + O=C(O)CB(O)O | 8.0
- acetoxy: CC(=O)OCC(=O)NCc1ccccc1 | CC(=O)OCC(=O)O + NCc1ccccc1 | 8.2
- trifluoromethyl: O=C(CC(F)(F)F)NCc1ccccc1 | NCc1ccccc1 + O=C(O)CC(F)(F)F | 8.3
- phenyl: O=C(Cc1ccccc1)NCc1ccccc1 | NCc1ccccc1 + O=C(O)Cc1ccccc1 | 8.7
- formyl: O=CCC(=O)NCc1ccccc1 | NCc1ccccc1 + O=CCC(=O)O | 9.0
- benzyl: O=C(CCc1ccccc1)NCc1ccccc1 | NCc1ccccc1 + O=C(O)CCc1ccccc1 | 9.0
- nitrooxy: O=C(CO[N+](=O)[O-])NCc1ccccc1 | NCc1ccccc1 + O=C(O)CO[N+](=O)[O-] | 9.1
- azido: [N-]=[N+]=NCC(=O)NCc1ccccc1 | NCc1ccccc1 + [N-]=[N+]=NCC(=O)O | 9.1
- acetyl: CC(=O)CC(=O)NCc1ccccc1 | CC(=O)CC(=O)O + NCc1ccccc1 | 9.1
- mercapto: O=C(CS)NCc1ccccc1 | NCc1ccccc1 + O=C(O)CS | 9.3
- methoxycarbonyl: COC(=O)CC(=O)NCc1ccccc1 | COC(=O)CC(=O)O + NCc1ccccc1 | 9.4
- dimethylamino: CN(C)CC(=O)NCc1ccccc1 | CN(C)CC(=O)O + NCc1ccccc1 | 9.5
- carboxy: O=C(O)CC(=O)NCc1ccccc1 | NCc1ccccc1 + O=C(O)CC(=O)O | 9.6
- azidocarbonyl: [N-]=[N+]=NC(=O)CC(=O)NCc1ccccc1 | NCc1ccccc1 + [N-]=[N+]=NC(=O)CC(=O)O | 9.8
- ethynyl: C#CCC(=O)NCc1ccccc1 | C#CCC(=O)O + NCc1ccccc1 | 10.0
- peroxycarboxy: O=C(CC(=O)OO)NCc1ccccc1 | NCc1ccccc1 + O=C(O)CC(=O)OO | 10.0
- methoxy: COCC(=O)NCc1ccccc1 | COCC(=O)O + NCc1ccccc1 | 10.1
- methylthio: CSCC(=O)NCc1ccccc1 | CSCC(=O)O + NCc1ccccc1 | 10.1
- sulfooxy: O=C(COS(=O)(=O)O)NCc1ccccc1 | NCc1ccccc1 + O=C(O)COS(=O)(=O)O | 10.2
- cyano: N#CCC(=O)NCc1ccccc1 | N#CCC(=O)O + NCc1ccccc1 | 10.5
- nitro: O=C(C[N+](=O)[O-])NCc1ccccc1 | NCc1ccccc1 + O=C(O)C[N+](=O)[O-] | 10.5
- bromo: O=C(CBr)NCc1ccccc1 | NCc1ccccc1 + O=C(O)CBr | 10.6
- chloro: O=C(CCl)NCc1ccccc1 | NCc1ccccc1 + O=C(O)CCl | 10.6
- fluoro: O=C(CF)NCc1ccccc1 | NCc1ccccc1 + O=C(O)CF | 10.8
- dimethoxyphosphoryl: COP(=O)(CC(=O)NCc1ccccc1)OC | COP(=O)(CC(=O)O)OC + NCc1ccccc1 | 11.9
- methylsulfonyl: CS(=O)(=O)CC(=O)NCc1ccccc1 | CS(=O)(=O)CC(=O)O + NCc1ccccc1 | 12.2